# Conformers of O=[N+]([O-])c1ccc([C@@H]2CC[C@@H](C3CCC3)C2)cc1, calculated (isolated molecules, atoms numbered as in the SMILES, hydrogens last, from a machine-learned potential, ±0.1 kcal/mol)

conformer	shape	ΔE (kcal/mol)
1	O1-N2-C4-C5 0°; C6-C7-C8-C9 55°; C10-C11-C12-C13 -66°	0.00
2	O1-N2-C4-C5 0°; C6-C7-C8-C9 57°; C10-C11-C12-C13 69°	0.43
3	O1-N2-C4-C5 179°; C6-C7-C8-C9 94°; C10-C11-C12-C13 -73°	0.54
4	O1-N2-C4-C5 179°; C6-C7-C8-C9 172°; C10-C11-C12-C13 -67°	0.60
5	O1-N2-C4-C5 179°; C6-C7-C8-C9 60°; C10-C11-C12-C13 -170°	0.78